Computed reaction enthalpies from bond strengths (gas phase, 298.15 K, bond dissociation enthalpies in kJ/mol, from a machine-learned potential, ±2 kJ/mol)

O=CN1CCCCC1=O + Cl (hydrogen chloride) -> O=CCl + O=C1CCCCN1
Broken: C-N in O=CN1CCCCC1=O 415.5, Cl-H in Cl (hydrogen chloride) 431.1
Formed: C-Cl in O=CCl 347.1, N-H in O=C1CCCCN1 449.5
ΔH = 846.6 - 796.6 = 50.0 kJ/mol